Isomers, computed (gas phase, 298.15 K):

C5H6F2N2 (±0.018 eV)

isomer              ΔH relative to the lowest isomer listed (eV)
Cc1cnc(C(F)F)[nH]1  0.000
Cc1nccn1C(F)F       0.106
Cc1cncn1C(F)F       0.163
Nc1ccc(C(F)F)[nH]1  0.263
FC(F)Cn1ccnc1       0.376
Cc1cc(C(F)F)n[nH]1  0.466
Cc1cn[nH]c1C(F)F    0.640

C9H9NO2 (±0.02 eV)

isomer                        ΔH relative to the lowest isomer listed (eV)
O=C1C[C@@H](c2ccncc2)CO1      0.000
O=C1OCC[C@@H]1c1ccncc1        0.024
C#CC[C@@H]1COC(=O)[C@H]1CC#N  1.730
C#CC[C@@H]1C(=O)OC[C@H]1CC#N  1.751

C7H11NO3 (±0.009 eV)

isomer                               ΔH relative to the lowest isomer listed (eV)
C=C[C@@H]1CCC[C@@H]([N+](=O)[O-])O1  0.000
C=C[C@@H]1CCC[C@H]([N+](=O)[O-])O1   0.086

C7H8N2O3 (±0.02 eV)

isomer                         ΔH relative to the lowest isomer listed (eV)
CC(=O)Cc1cc(=O)[nH]c(=O)[nH]1  0.000
CC(=O)Oc1nc(C(C)=O)c[nH]1      0.867
N#CN1CC[C@@H](C(=O)O)CC1=O     0.958

C11H11FO2 (±0.01 eV)

isomer                             ΔH relative to the lowest isomer listed (eV)
O=C[C@@H](C[C@@H]1CO1)c1ccc(F)cc1  0.000
O=C[C@@H](C[C@H]1CO1)c1ccc(F)cc1   0.011

C6H12O3 (±0.008 eV)

isomer        ΔH relative to the lowest isomer listed (eV)
COC/C=C/COOC  0.000
COC/C=C\COOC  0.060

C8H12NOP (±0.009 eV)

isomer                ΔH relative to the lowest isomer listed (eV)
C#CCCC(=O)/N=C/P(C)C  0.000
C#CCCC(=O)/N=C\P(C)C  0.049

C17H23NO2S (±0.013 eV)

isomer                                         ΔH relative to the lowest isomer listed (eV)
O=C(Nc1ccccc1CCO)[C@@H]1CC[C@H]2SCC[C@@H]2C1   0.000
O=C(Nc1ccccc1CCO)[C@@H]1CC[C@H]2SCC[C@H]2C1    0.024
O=C(Nc1ccccc1CCO)[C@@H]1CC[C@@H]2SCC[C@H]2C1   0.048
O=C(Nc1ccccc1CCO)[C@@H]1CC[C@@H]2SCC[C@@H]2C1  0.166